Relaxed molecules: calculated positions (Å); atoms in the order of the SMILES, hydrogens last

**O=C(OCc1ccncc1)OCC1CC1**

28
O=C(OCc1ccncc1)OCC1CC1
O -0.646 -0.496 -0.254
C -0.131 0.127 0.639
O 1.014 -0.198 1.248
C 1.674 -1.346 0.685
C 2.421 -0.983 -0.566
C 3.517 -0.126 -0.513
C 4.175 0.195 -1.692
N 3.820 -0.277 -2.891
C 2.770 -1.098 -2.930
C 2.041 -1.474 -1.807
O -0.579 1.247 1.192
C -1.861 1.709 0.715
C -2.968 1.220 1.590
C -3.524 -0.158 1.370
C -4.327 1.047 0.973
H 0.942 -2.125 0.489
H 2.358 -1.668 1.466
H 3.852 0.288 0.429
H 5.029 0.859 -1.677
H 2.494 -1.470 -3.908
H 1.182 -2.125 -1.901
H -1.998 1.375 -0.311
H -1.782 2.793 0.741
H -2.937 1.577 2.610
H -3.078 -0.747 0.583
H -3.842 -0.710 2.240
H -4.424 1.258 -0.082
H -5.188 1.308 1.568

**C=CCOC(=O)OC[S@@](C)=O**

21
C=CCOC(=O)OC[S@@](C)=O
C 3.562 1.017 2.443
C 2.602 1.209 1.541
C 2.435 0.327 0.349
O 1.180 -0.392 0.397
C 0.126 0.320 0.028
O 0.119 1.460 -0.347
O -0.958 -0.469 0.152
C -2.178 0.121 -0.259
S -2.493 -0.215 -2.023
C -2.696 -1.986 -1.823
O -3.838 0.352 -2.275
H 3.680 1.678 3.288
H 4.259 0.195 2.352
H 1.908 2.033 1.634
H 3.191 -0.452 0.332
H 2.465 0.899 -0.576
H -2.980 -0.330 0.320
H -2.163 1.202 -0.152
H -2.875 -2.402 -2.811
H -1.790 -2.406 -1.391
H -3.559 -2.156 -1.182

**CC/C(O)=C\C(=O)C[N+](=O)[O-]**

20
CC/C(O)=C\C(=O)C[N+](=O)[O-]
C 1.374 0.650 -2.390
C 1.514 1.121 -0.941
C 0.179 1.260 -0.295
O -0.320 2.500 -0.452
C -0.517 0.304 0.366
C -0.041 -1.053 0.545
O 0.936 -1.549 0.014
C -0.839 -1.992 1.460
N -1.830 -1.281 2.304
O -1.430 -0.811 3.358
O -2.968 -1.170 1.866
H 0.758 1.338 -2.966
H 0.925 -0.341 -2.420
H 2.355 0.594 -2.858
H 1.993 2.098 -0.907
H 2.111 0.405 -0.384
H -1.197 2.550 -0.060
H -1.477 0.568 0.790
H -1.387 -2.700 0.847
H -0.143 -2.494 2.122

**BrBCBr**

7
BrBCBr
Br -0.971 -0.723 2.057
B 0.300 -0.426 0.673
C -0.011 0.596 -0.456
Br -0.618 -0.757 -1.754
H 1.305 -1.049 0.701
H 0.838 1.088 -0.917
H -0.844 1.272 -0.305